Proton affinities (calculated, gas phase, 298.15 K, from a machine-learned potential, ±0.6 kcal/mol)

**O=Cc1cccc(N(C=NO)c2cncc([N+](=O)[O-])n2)c1**

{"ion_formed": "O=Cc1cccc(N(C=[NH+]O)c2cncc([N+](=O)[O-])n2)c1", "atom": "N", "proton_affinity_kcal_per_mol": 217.8}
{"ion_formed": "O=Cc1cccc(N(C=NO)c2cncc([N+](=O)[O-])[nH+]2)c1", "atom": "N", "proton_affinity_kcal_per_mol": 214.8}
{"ion_formed": "O=Cc1cccc(N(C=NO)c2c[nH+]cc([N+](=O)[O-])n2)c1", "atom": "N", "proton_affinity_kcal_per_mol": 207.7}
{"ion_formed": "O=[N+]([O-])c1cncc(N(C=NO)c2cccc(C=[OH+])c2)n1", "atom": "O", "proton_affinity_kcal_per_mol": 203.4}

**c1nc2cnnnc2s1**

{"ion_formed": "c1nc2cn[nH+]nc2s1", "atom": "N", "proton_affinity_kcal_per_mol": 212.7}
{"ion_formed": "c1nc2c[nH+]nnc2s1", "atom": "N", "proton_affinity_kcal_per_mol": 210.1}
{"ion_formed": "c1nc2cnn[nH+]c2s1", "atom": "N", "proton_affinity_kcal_per_mol": 203.6}
{"ion_formed": "c1[nH+]c2cnnnc2s1", "atom": "N", "proton_affinity_kcal_per_mol": 196.8}

**CSCN(C)c1cc(C=NO)ccc1C(F)(F)F**

{"ion_formed": "CSC[NH+](C)c1cc(C=NO)ccc1C(F)(F)F", "atom": "N", "proton_affinity_kcal_per_mol": 222.6}
{"ion_formed": "C[SH+]CN(C)c1cc(C=NO)ccc1C(F)(F)F", "atom": "S", "proton_affinity_kcal_per_mol": 206.7}
{"ion_formed": "CSCN(C)c1cc(C=[NH+]O)ccc1C(F)(F)F", "atom": "N", "proton_affinity_kcal_per_mol": 203.6}
{"ion_formed": "CSCN(C)c1cc(C=N[OH2+])ccc1C(F)(F)F", "atom": "O", "proton_affinity_kcal_per_mol": 178.3}

**CN(C)C(=N)CC(F)F**

{"ion_formed": "CN(C)C(=[NH2+])CC(F)F", "atom": "N", "proton_affinity_kcal_per_mol": 238.5}